Calculated proton affinities of OCc1ccncc1 (isolated molecules, 298.15 K, from a machine-learned potential, ±1.9 kJ/mol)

ion formed: atom; proton affinity (kJ/mol)
OCc1cc[nH+]cc1: N; 950.4
[OH2+]Cc1ccncc1: O; 765.0